## Reaction enthalpies from bond strengths, calculated (isolated molecules, 298.15 K, bond dissociation enthalpies in kJ/mol, ±2 kJ/mol)

C=CCNC=CC(C)=O + F → C=CCF + CC(=O)C=CN: ΔH 32.5 kJ/mol
  broken: C-N in C=CCNC=CC(C)=O 268.6, F-H in F 570.3
  formed: C-F in C=CCF 407.0, N-H in CC(=O)C=CN 399.4